Reaction enthalpies from bond strengths (computed, isolated molecules, 298.15 K, bond dissociation enthalpies in kcal/mol, ±0.6 kcal/mol)

N#Cc1ccccc1C(F)(F)F + methane (C) → Cc1ccccc1C(F)(F)F + hydrogen cyanide (C#N): ΔH 5.4 kcal/mol
  broken: C-C in N#Cc1ccccc1C(F)(F)F 131.1, C-H in methane (C) 104.7
  formed: C-C in Cc1ccccc1C(F)(F)F 104.1, C-H in hydrogen cyanide (C#N) 126.3

N#Cc1ccccc1C(N)=O + ammonia (N) → NC(=O)c1ccccc1N + hydrogen cyanide (C#N): ΔH 5.6 kcal/mol
  broken: C-C in N#Cc1ccccc1C(N)=O 130.4, N-H in ammonia (N) 107.2
  formed: C-N in NC(=O)c1ccccc1N 105.7, C-H in hydrogen cyanide (C#N) 126.3

N#Cc1ccccc1C1CC1 + chlorine (ClCl) → hydrogen chloride (Cl) + N#Cc1ccccc1C1(Cl)CC1: ΔH -27.7 kcal/mol
  broken: H-C in N#Cc1ccccc1C1CC1 96.3, Cl-Cl in chlorine (ClCl) 57.8
  formed: H-Cl in hydrogen chloride (Cl) 103.0, C-Cl in N#Cc1ccccc1C1(Cl)CC1 78.8

NC(=O)c1ccccc1Br + hydrogen ([H][H]) → bromobenzene (Brc1ccccc1) + formamide (NC=O): ΔH -4.9 kcal/mol
  broken: C-C in NC(=O)c1ccccc1Br 98.8, H-H in hydrogen ([H][H]) 104.1
  formed: C-H in bromobenzene (Brc1ccccc1) 114.0, C-H in formamide (NC=O) 93.8